Computed bond lengths and angles (gas phase, atoms numbered as in the SMILES, hydrogens last)

O=C(O)/C=C/C=C\C=C\c1ccccc1:

bond: length (Å)
- O1=C2: 1.207
- C2-O3: 1.351
- C2-C4: 1.470
- C4=C5: 1.344
- C5-C6: 1.442
- C6=C7: 1.354
- C7-C8: 1.443
- C8=C9: 1.348
- C9-C10: 1.461
- C10:C11: 1.401
- C11:C12: 1.386
- C12:C13: 1.394
- C13:C14: 1.389
- C14:C15: 1.390
- C15:C10: 1.399

angle: value (degrees)
- O1-C2-O3: 122.4
- O1-C2-C4: 126.1
- O3-C2-C4: 111.5
- C2-C4-C5: 120.1
- C4-C5-C6: 123.4
- C5-C6-C7: 125.2
- C6-C7-C8: 126.5
- C7-C8-C9: 121.8
- C8-C9-C10: 126.8
- C9-C10-C11: 123.0
- C9-C10-C15: 118.7
- C11-C10-C15: 118.3
- C10-C11-C12: 120.7
- C11-C12-C13: 120.4

O=C(O)C/C=C/C=C/C=C/B(O)O:

bond: length (Å)
- O1=C2: 1.201
- C2-O3: 1.351
- C2-C4: 1.507
- C4-C5: 1.498
- C5=C6: 1.341
- C6-C7: 1.446
- C7=C8: 1.348
- C8-C9: 1.445
- C9=C10: 1.348
- C10-B11: 1.553
- B11-O12: 1.370
- B11-O13: 1.363

angle: value (degrees)
- O1-C2-O3: 122.7
- O1-C2-C4: 125.7
- O3-C2-C4: 111.5
- C2-C4-C5: 112.1
- C4-C5-C6: 123.3
- C5-C6-C7: 123.5
- C6-C7-C8: 123.7
- C7-C8-C9: 123.2
- C8-C9-C10: 124.5
- C9-C10-B11: 122.2
- C10-B11-O12: 123.3
- C10-B11-O13: 119.1
- O12-B11-O13: 117.6

O=C(O)C/C=C/C=C\C=C\B(O)O:

bond: length (Å)
- O1=C2: 1.201
- C2-O3: 1.351
- C2-C4: 1.508
- C4-C5: 1.498
- C5=C6: 1.341
- C6-C7: 1.449
- C7=C8: 1.351
- C8-C9: 1.448
- C9=C10: 1.348
- C10-B11: 1.553
- B11-O12: 1.370
- B11-O13: 1.363

angle: value (degrees)
- O1-C2-O3: 122.7
- O1-C2-C4: 125.7
- O3-C2-C4: 111.6
- C2-C4-C5: 112.2
- C4-C5-C6: 123.5
- C5-C6-C7: 122.4
- C6-C7-C8: 126.2
- C7-C8-C9: 125.9
- C8-C9-C10: 123.7
- C9-C10-B11: 122.2
- C10-B11-O12: 123.2
- C10-B11-O13: 119.1
- O12-B11-O13: 117.7

O=C(O)C/C=C/C=C\C=C\C(F)(F)F:

bond: length (Å)
- O1=C2: 1.202
- C2-O3: 1.348
- C2-C4: 1.507
- C4-C5: 1.492
- C5=C6: 1.340
- C6-C7: 1.449
- C7=C8: 1.349
- C8-C9: 1.448
- C9=C10: 1.338
- C10-C11: 1.488
- C11-F12: 1.336
- C11-F13: 1.342
- C11-F14: 1.341

angle: value (degrees)
- O1-C2-O3: 122.9
- O1-C2-C4: 125.9
- O3-C2-C4: 111.2
- C2-C4-C5: 112.5
- C4-C5-C6: 123.6
- C5-C6-C7: 122.3
- C6-C7-C8: 126.5
- C7-C8-C9: 125.3
- C8-C9-C10: 122.7
- C9-C10-C11: 122.9
- C10-C11-F12: 112.9
- C10-C11-F13: 111.4
- C10-C11-F14: 111.3
- F12-C11-F13: 107.2